Calculated bond dissociation enthalpy by substituent (gas phase, 298.15 K, from a machine-learned potential, ±0.02 eV)

substituent	molecule	product	bond dissociation enthalpy (eV)
trimethylsilyl	C[Si](C)(C)BC[Si](C)(C)C	C[Si](C)(C)[B]C[Si](C)(C)C + [H]	4.282
carboxy	C[Si](C)(C)CBC(=O)O	C[Si](C)(C)C[B]C(=O)O + [H]	4.384
isopropyl	CC(C)BC[Si](C)(C)C	CC(C)[B]C[Si](C)(C)C + [H]	4.495
H	BC[Si](C)(C)C	[BH]C[Si](C)(C)C + [H]	4.513
aminomethyl	C[Si](C)(C)CBCN	C[Si](C)(C)C[B]CN + [H]	4.527
hydroxymethyl	C[Si](C)(C)CBCO	C[Si](C)(C)C[B]CO + [H]	4.530

substituent	molecule	product	bond dissociation enthalpy (eV)
H	BrCCCBr	[CH2]Br + [CH2]CBr	3.822
methyl	CC(Br)CCBr	[CH2]C(C)Br + [CH2]Br	3.833
acetyl	CC(=O)C(Br)CCBr	[CH2]C(Br)C(C)=O + [CH2]Br	3.848
benzyl	BrCCC(Br)Cc1ccccc1	[CH2]Br + [CH2]C(Br)Cc1ccccc1	3.853
bromo	BrCCC(Br)Br	[CH2]Br + [CH2]C(Br)Br	3.864
difluoromethyl	FC(F)C(Br)CCBr	[CH2]C(Br)C(F)F + [CH2]Br	3.868

substituent	molecule	product	bond dissociation enthalpy (eV)
tert-butyl	CC(C)OC(=O)CC(C)(C)C	C[CH]C + CC(C)(C)CC([O])=O	3.911
H	CC(=O)OC(C)C	CC([O])=O + C[CH]C	3.916
cyclobutyl	CC(C)OC(=O)CC1CCC1	C[CH]C + [O]C(=O)CC1CCC1	3.931
4-methoxyphenyl	COc1ccc(CC(=O)OC(C)C)cc1	COc1ccc(CC([O])=O)cc1 + C[CH]C	3.934
2-furyl	CC(C)OC(=O)Cc1ccco1	C[CH]C + [O]C(=O)Cc1ccco1	3.935
allyl	C=CCCC(=O)OC(C)C	C=CCCC([O])=O + C[CH]C	3.949
benzyl	CC(C)OC(=O)CCc1ccccc1	C[CH]C + [O]C(=O)CCc1ccccc1	3.968
4-pyridyl	CC(C)OC(=O)Cc1ccncc1	C[CH]C + [O]C(=O)Cc1ccncc1	3.978
oxiranyl	CC(C)OC(=O)CC1CO1	C[CH]C + [O]C(=O)CC1CO1	3.979
chloro	CC(C)OC(=O)CCl	C[CH]C + [O]C(=O)CCl	3.983
acetyl	CC(=O)CC(=O)OC(C)C	CC(=O)CC([O])=O + C[CH]C	3.987
4-cyanophenyl	CC(C)OC(=O)Cc1ccc(C#N)cc1	C[CH]C + N#Cc1ccc(CC([O])=O)cc1	3.987
chloromethyl	CC(C)OC(=O)CCCl	C[CH]C + [O]C(=O)CCCl	4.003
dihydroxyboryl	CC(C)OC(=O)CB(O)O	C[CH]C + [O]C(=O)CB(O)O	4.009
formyl	CC(C)OC(=O)CC=O	C[CH]C + [O]C(=O)CC=O	4.020
hydroxymethyl	CC(C)OC(=O)CCO	C[CH]C + [O]C(=O)CCO	4.021
trifluoromethyl	CC(C)OC(=O)CC(F)(F)F	C[CH]C + [O]C(=O)CC(F)(F)F	4.035
acetoxy	CC(=O)OCC(=O)OC(C)C	CC(=O)OCC([O])=O + C[CH]C	4.042
cyano	CC(C)OC(=O)CC#N	C[CH]C + N#CCC([O])=O	4.063
methylsulfonyl	CC(C)OC(=O)CS(C)(=O)=O	C[CH]C + CS(=O)(=O)CC([O])=O	4.105